## Conformers, computed (gas phase, atoms numbered as in the SMILES, hydrogens last, from a machine-learned potential, ±0.4 kJ/mol)

### C=C/C(C)=C/N

{"conformer": "1", "shape": "C1-C2-C3-C4 -1°; C3-C5-N6-H14 23°", "energy_above_the_lowest_kj_per_mol": 0.00}
{"conformer": "2", "shape": "C1-C2-C3-C4 -146°; C3-C5-N6-H14 163°", "energy_above_the_lowest_kj_per_mol": 14.85}

### C=C/C(C)=C\N

{"conformer": "1", "shape": "C1-C2-C3-C4 -1°; C3-C5-N6-H14 -24°", "energy_above_the_lowest_kj_per_mol": 0.00}
{"conformer": "2", "shape": "C1-C2-C3-C4 147°; C3-C5-N6-H14 -20°", "energy_above_the_lowest_kj_per_mol": 7.04}
{"conformer": "3", "shape": "C1-C2-C3-C4 135°; C3-C5-N6-H14 18°", "energy_above_the_lowest_kj_per_mol": 13.75}

### C/C=C/CP(C)(C)=O

{"conformer": "1", "shape": "C2-C3-C4-P5 117°; C3-C4-P5-C6 -178°", "energy_above_the_lowest_kj_per_mol": 0.00}
{"conformer": "2", "shape": "C2-C3-C4-P5 -108°; C3-C4-P5-C6 -53°", "energy_above_the_lowest_kj_per_mol": 0.61}
{"conformer": "3", "shape": "C2-C3-C4-P5 -92°; C3-C4-P5-C6 -58°", "energy_above_the_lowest_kj_per_mol": 4.46}
{"conformer": "4", "shape": "C2-C3-C4-P5 -84°; C3-C4-P5-C6 -59°", "energy_above_the_lowest_kj_per_mol": 4.51}
{"conformer": "5", "shape": "C2-C3-C4-P5 0°; C3-C4-P5-C6 57°", "energy_above_the_lowest_kj_per_mol": 15.83}